Conformers, computed (gas phase, atoms numbered as in the SMILES, hydrogens last, from a machine-learned potential, ±0.1 kcal/mol)

C[Si](C)(C)CC(=C=O)C=O

| conformer | shape | energy above the lowest (kcal/mol) |
| --- | --- | --- |
| 1 | C1-Si2-C5-C6 64°; Si2-C5-C6-C7 -90°; C5-C6-C9-O10 1° | 0.00 |
| 2 | C1-Si2-C5-C6 34°; Si2-C5-C6-C7 -107°; C5-C6-C9-O10 0° | 0.87 |
| 3 | C1-Si2-C5-C6 -57°; Si2-C5-C6-C7 -89°; C5-C6-C9-O10 -177° | 2.83 |

CC[C@H]1[C@H](O[C@@H](CO)[N+](=O)[O-])[C@H]1C(=O)O

| conformer | shape | energy above the lowest (kcal/mol) |
| --- | --- | --- |
| 1 | C1-C2-C3-C4 -150°; C3-C4-O5-C6 -148°; C4-O5-C6-C7 166°; O5-C6-C7-O8 -62°; C6-C7-O8-H26 64° | 0.00 |
| 2 | C1-C2-C3-C4 -150°; C3-C4-O5-C6 90°; C4-O5-C6-C7 164°; O5-C6-C7-O8 -64°; C6-C7-O8-H26 62° | 0.16 |
| 3 | C1-C2-C3-C4 -149°; C3-C4-O5-C6 90°; C4-O5-C6-C7 173°; O5-C6-C7-O8 49°; C6-C7-O8-H26 46°; hydrogen bond O8-H···O10 2.11 Å | 1.47 |
| 4 | C1-C2-C3-C4 -150°; C3-C4-O5-C6 -151°; C4-O5-C6-C7 -49°; O5-C6-C7-O8 -167°; C6-C7-O8-H26 -75°; hydrogen bond O8-H···O10 2.19 Å | 1.94 |
| 5 | C1-C2-C3-C4 83°; C3-C4-O5-C6 -150°; C4-O5-C6-C7 175°; O5-C6-C7-O8 49°; C6-C7-O8-H26 40°; hydrogen bond O8-H···O11 2.23 Å | 2.40 |

CC[C@H]1[C@@H](O[C@H](CO)[N+](=O)[O-])[C@@H]1C(=O)O

| conformer | shape | energy above the lowest (kcal/mol) |
| --- | --- | --- |
| 1 | C1-C2-C3-C4 83°; C3-C4-O5-C6 142°; C4-O5-C6-C7 -157°; O5-C6-C7-O8 180°; C6-C7-O8-H26 77°; hydrogen bond O8-H···O10 2.23 Å | 0.00 |
| 2 | C1-C2-C3-C4 -148°; C3-C4-O5-C6 -101°; C4-O5-C6-C7 -167°; O5-C6-C7-O8 -174°; C6-C7-O8-H26 81° | 0.08 |
| 3 | C1-C2-C3-C4 -152°; C3-C4-O5-C6 144°; C4-O5-C6-C7 -154°; O5-C6-C7-O8 180°; C6-C7-O8-H26 76°; hydrogen bond O8-H···O11 2.21 Å | 0.18 |
| 4 | C1-C2-C3-C4 -153°; C3-C4-O5-C6 148°; C4-O5-C6-C7 -169°; O5-C6-C7-O8 -58°; C6-C7-O8-H26 53° | 0.37 |
| 5 | C1-C2-C3-C4 -148°; C3-C4-O5-C6 -99°; C4-O5-C6-C7 -164°; O5-C6-C7-O8 -175°; C6-C7-O8-H26 -76° | 2.06 |

COCc1cc(CC(C)=O)[nH]n1

| conformer | shape | energy above the lowest (kcal/mol) |
| --- | --- | --- |
| 1 | C1-O2-C3-C4 68°; O2-C3-C4-C5 61°; C5-C6-C7-C8 -150°; C6-C7-C8-C9 155°; hydrogen bond N11-H···O10 2.16 Å | 0.00 |
| 2 | C1-O2-C3-C4 -67°; O2-C3-C4-C5 -58°; C5-C6-C7-C8 -152°; C6-C7-C8-C9 156°; hydrogen bond N11-H···O10 2.14 Å | 0.02 |
| 3 | C1-O2-C3-C4 -68°; O2-C3-C4-C5 -61°; C5-C6-C7-C8 180°; C6-C7-C8-C9 -180°; hydrogen bond N11-H···O10 2.07 Å | 0.30 |